Reaction thermochemistry (computed, gas phase, 298.15 K, ±3 kJ/mol):

reaction	heat of reaction (kJ/mol)	Gibbs energy of reaction (kJ/mol)
C1=CC(C2CO2)CCC1 + hydrogen chloride (Cl) = ClC1CCCCC1C1CO1	-69.6	-22.7
CN1CCC(C2CC2)CC1=O + chlorine (ClCl) = CN1CCC(C2CC2)C(Cl)C1=O + hydrogen chloride (Cl)	-114.6	-111.1
O=Cc1cnccc1C1CC1 + nitric acid (O[N+](=O)[O-]) = O=Cc1cncc([N+](=O)[O-])c1C1CC1 + water (O)	-97.3	-91.5
C#Cc1cccc(S(=O)(=O)NC)c1 + methane (C) = acetylene (C#C) + CNS(=O)(=O)c1cccc(C)c1	29.8	26.7